Acidities of CCNS(=O)(=O)c1cccc(C(N)=O)c1, calculated (isolated molecules, 298.15 K, ±3 kJ/mol)

ion formed: atom; deprotonation enthalpy (kJ/mol)
- CC[N-]S(=O)(=O)c1cccc(C(N)=O)c1: N; 1416.6
- CCNS(=O)(=O)c1cccc(C([NH-])=O)c1: N; 1442.7